**Enthalpies of isomers, calculated (gas phase, 298.15 K)**

C8H13NO2 (±0.5 kcal/mol)

isomer,enthalpy above the lowest of these (kcal/mol)
N=C(CC1CC1)OC[C@H]1CO1,76.4
C/N=C(/CCC(=O)O)C1CC1,37.0
CC(=O)N1CC[C@H](C)CC1=O,0.0

C7H9F3O3 (±0.2 kcal/mol)

isomer,enthalpy above the lowest of these (kcal/mol)
C#CCC[C@H](O)[C@H](O)OC(F)(F)F,0.5
C#CCC[C@H](O)[C@@H](O)OC(F)(F)F,0.0

C10H12O2 (±0.5 kcal/mol)

isomer,enthalpy above the lowest of these (kcal/mol)
O/C(=C\c1ccco1)CC1CC1,28.2
C=C(O)Cc1ccc(OC)cc1,8.6
COc1ccc(/C=C(/C)O)cc1,4.5
OC/C(O)=C/Cc1ccccc1,2.4
O/C=C(\O)CCc1ccccc1,0.0

C13H19N4O3P (±0.3 kcal/mol)

isomer,enthalpy above the lowest of these (kcal/mol)
CC(=O)Nc1ccc(NC(=O)N[C@H]2N[C@H]2O)c(P(C)C)c1,1.1
CC(=O)Nc1ccc(NC(=O)N[C@H]2N[C@@H]2O)c(P(C)C)c1,0.0

C6H9NOS (±0.19 kcal/mol)

isomer,enthalpy above the lowest of these (kcal/mol)
CC(=O)N/C=C\C=C\S,1.1
CC(=O)N/C=C/C=C/S,0.5
CC(=O)N/C=C\C=C/S,0.0
CC(=O)N/C=C/C=C\S,0.0

C3H8BNO (±0.3 kcal/mol)

isomer,enthalpy above the lowest of these (kcal/mol)
NCBCC=O,28.0
CBCC(N)=O,0.0

C5H7ClO3 (±0.4 kcal/mol)

isomer,enthalpy above the lowest of these (kcal/mol)
C=CCOC(=O)OCCl,25.5
O=C[C@H](O)C(=O)CCCl,24.3
O=C(CO)CC(=O)CCl,22.4
CC(=O)OCC(=O)CCl,11.5
O=C(O)[C@H]1C[C@@H](Cl)CO1,8.8
O=C[C@H](CCCl)C(=O)O,5.9
CCC(=O)OC(=O)CCl,4.6
CC(=O)C[C@H](Cl)C(=O)O,0.0

C15H16N4O2 (±0.3 kcal/mol)

isomer,enthalpy above the lowest of these (kcal/mol)
CNc1ccc(/C=C\Cc2cnc(NO)c(C=O)n2)cc1,0.7
CNc1ccc(/C=C/Cc2cnc(NO)c(C=O)n2)cc1,0.0